**Tautomers, calculated (gas phase, 298.15 K, machine-learned potential, ±3 kJ/mol)**

{"tautomer_a": "C=CCN=C(O)c1cccc(C=O)c1", "tautomer_b": "C=CCNC(=O)c1cccc(C=O)c1", "delta_h_a_to_b_kj_per_mol": -54.3, "delta_g_a_to_b_kj_per_mol": -56.5}
{"tautomer_a": "C=CCN=C(O)c1cccc(CC)c1", "tautomer_b": "C=CCNC(=O)c1cccc(CC)c1", "delta_h_a_to_b_kj_per_mol": -55.3, "delta_g_a_to_b_kj_per_mol": -58.2}
{"tautomer_a": "C=CCN=C(O)c1cccc(CN)c1", "tautomer_b": "C=CCNC(=O)c1cccc(CN)c1", "delta_h_a_to_b_kj_per_mol": -56.8, "delta_g_a_to_b_kj_per_mol": -59.6}
{"tautomer_a": "C=CCN=C(O)c1cccc(F)c1", "tautomer_b": "C=CCNC(=O)c1cccc(F)c1", "delta_h_a_to_b_kj_per_mol": -53.6, "delta_g_a_to_b_kj_per_mol": -56.5}
{"tautomer_a": "C=CCN=C(O)c1cccc(NC(C)=O)c1", "tautomer_b": "C=CCNC(=O)c1cccc(NC(C)=O)c1", "delta_h_a_to_b_kj_per_mol": -58.3, "delta_g_a_to_b_kj_per_mol": -60.6}
{"tautomer_a": "C=CCN=C(O)c1cccc(NC(=C)O)c1", "tautomer_b": "C=CCNC(=O)c1cccc(NC(C)=O)c1", "delta_h_a_to_b_kj_per_mol": -159.1, "delta_g_a_to_b_kj_per_mol": -164.7}
{"tautomer_a": "C=CCN=C(O)c1cccc(N=C(C)O)c1", "tautomer_b": "C=CCNC(=O)c1cccc(NC(C)=O)c1", "delta_h_a_to_b_kj_per_mol": -98.2, "delta_g_a_to_b_kj_per_mol": -103.8}
{"tautomer_a": "C=CCNC(=O)c1cccc(N=C(C)O)c1", "tautomer_b": "C=CCNC(=O)c1cccc(NC(C)=O)c1", "delta_h_a_to_b_kj_per_mol": -44.6, "delta_g_a_to_b_kj_per_mol": -47.1}
{"tautomer_a": "C=CCNC(=O)C1=CC=CC(=O)C1", "tautomer_b": "C=CCNC(=O)c1cccc(O)c1", "delta_h_a_to_b_kj_per_mol": -76.1, "delta_g_a_to_b_kj_per_mol": -73.3}
{"tautomer_a": "C=CCN=C(O)C1=CC=CC(=O)C1", "tautomer_b": "C=CCNC(=O)c1cccc(O)c1", "delta_h_a_to_b_kj_per_mol": -125.6, "delta_g_a_to_b_kj_per_mol": -124.6}
{"tautomer_a": "C=CCN=C(O)c1cccc(O)c1", "tautomer_b": "C=CCNC(=O)c1cccc(O)c1", "delta_h_a_to_b_kj_per_mol": -55.6, "delta_g_a_to_b_kj_per_mol": -58.5}
{"tautomer_a": "C=CCN=C(O)c1cccc(OC(=C)O)c1", "tautomer_b": "C=CCNC(=O)c1cccc(OC(C)=O)c1", "delta_h_a_to_b_kj_per_mol": -156.2, "delta_g_a_to_b_kj_per_mol": -160.8}
{"tautomer_a": "C=CCNC(=O)c1cccc(OC(=C)O)c1", "tautomer_b": "C=CCNC(=O)c1cccc(OC(C)=O)c1", "delta_h_a_to_b_kj_per_mol": -102.9, "delta_g_a_to_b_kj_per_mol": -104.8}
{"tautomer_a": "C=CCN=C(O)c1cccc(OC(C)=O)c1", "tautomer_b": "C=CCNC(=O)c1cccc(OC(C)=O)c1", "delta_h_a_to_b_kj_per_mol": -54.1, "delta_g_a_to_b_kj_per_mol": -56.5}
{"tautomer_a": "C=CCN=C(O)c1cccc(SC)c1", "tautomer_b": "C=CCNC(=O)c1cccc(SC)c1", "delta_h_a_to_b_kj_per_mol": -54.8, "delta_g_a_to_b_kj_per_mol": -58.4}